A distorted molecule: calculated positions (Å), displacements from the relaxed shape (Å), forces (eV/Å, ±0.009) and work on the way back, half of force times distance (eV); atoms in the order of the SMILES, hydrogens last

C[S@](=O)c1cc(C(=O)O)n[nH]1

C1: at (1.34, -0.78, 2.56); moved by (0.03, -0.20, -0.02); force (-1.47, 6.46, 6.90); work (0.74)
S2: at (2.11, -0.74, 1.15); moved by (0.03, 0.10, 0.17); force (0.52, -1.84, -7.38); work (0.71)
O3: at (3.06, 0.36, 0.88); moved by (0.00, 0.11, 0.09); force (-0.25, 0.77, 1.08); work (-0.09)
C4: at (0.55, -0.25, -0.03); moved by (-0.13, 0.07, -0.03); force (3.30, 0.25, 2.06); work (0.24)
C5: at (-0.68, -0.90, -0.26); moved by (-0.13, -0.06, 0.05); force (2.42, 6.50, -2.87); work (0.42)
C6: at (-1.16, 0.17, -1.17); moved by (-0.07, 0.05, 0.01); force (1.02, 0.69, -0.72); work (0.02)
C7: at (-2.59, 0.15, -1.87); moved by (-0.17, 0.05, -0.02); force (15.27, -4.12, 12.16); work (1.52)
O8: at (-3.31, -0.61, -1.64); moved by (-0.09, 0.17, 0.04); force (-12.14, -13.93, 4.76); work (0.54)
O9: at (-2.69, 0.93, -2.61); moved by (-0.03, -0.22, 0.04); force (1.07, 22.14, -17.03); work (2.79)
N10: at (-0.18, 1.29, -1.52); moved by (0.07, 0.16, -0.11); force (-3.73, -3.87, 1.89); work (0.54)
N11: at (0.82, 1.01, -0.68); moved by (0.00, 0.17, -0.01); force (-1.16, -3.68, 1.02); work (0.32)
H12: at (0.86, 0.40, 2.73); moved by (-0.15, -0.06, 0.07); force (1.29, -2.71, -0.29); work (0.03)
H13: at (2.16, -0.73, 3.45); moved by (0.11, 0.11, 0.12); force (-2.03, -0.95, -1.91); work (0.28)
H14: at (0.40, -1.29, 2.69); moved by (-0.04, -0.04, 0.03); force (0.28, -1.12, -0.14); work (-0.01)
H15: at (-1.04, -1.87, -0.08); moved by (-0.03, -0.12, -0.11); force (-0.44, -0.62, 0.46); work (-0.02)
H16: at (-1.84, 1.74, -2.57); moved by (0.04, 0.02, 0.06); force (-3.19, -3.51, -0.19); work (0.10)
H17: at (1.75, 1.46, -0.72); moved by (0.11, 0.03, -0.07); force (-0.74, -0.46, 0.21); work (0.05)

Sum of the work: 8.19 eV. Energy above the relaxed shape: 7.86 eV